Reaction thermochemistry (calculated, isolated molecules, 298.15 K, ±0.7 kcal/mol)

reaction                                                                                           type                                                 reaction enthalpy (kcal/mol)  Gibbs energy of reaction (kcal/mol)
COC1CCN(SC)CC1 + ClCl = COC1(Cl)CCN(SC)CC1 + Cl                                                    chlorination of a saturated carbon                   -35.9                         -34.6
COC1CCN(SC)CC1 + ClCl = CSN1CCC(OCCl)CC1 + Cl                                                      chlorination of a saturated carbon                   -31.5                         -30.9
CC(CCS)N(C)C + C = CC + CN(C)CCCS                                                                  exchange of groups with methane                      3.6                           2.5
CC(CCS)N(C)C + ClCl = CC(CC(S)Cl)N(C)C + Cl                                                        chlorination of a saturated carbon                   -29.0                         -28.6
CC(CCS)N(C)C + ClCl = CN(C)C(CCl)CCS + Cl                                                          chlorination of a saturated carbon                   -26.8                         -26.2
CC(CCS)N(C)C + C = CCCS + CCN(C)C                                                                  exchange of groups with methane                      4.7                           1.8
CC(C)c1cnc2c(c1)CC(C(C)(C)C)NC2 + ClCl = CC(C)c1cnc2c(c1Cl)CC(C(C)(C)C)NC2 + Cl                    chlorination of the aromatic ring                    -30.1                         -29.1
CC(C)c1cnc2c(c1)CC(C(C)(C)C)NC2 + ClCl = CC(C)c1cc2c(nc1Cl)CNC(C(C)(C)C)C2 + Cl                    chlorination of the aromatic ring                    -31.2                         -30.2
CC(C)c1cnc2c(c1)CC(C(C)(C)C)NC2 + O[N+](=O)[O-] = CC(C)c1cnc2c(c1[N+](=O)[O-])CC(C(C)(C)C)NC2 + O  nitration of the aromatic ring with nitric acid      -26.5                         -25.2
CC(C)c1cnc2c(c1)CC(C(C)(C)C)NC2 + C = CC(C)C + CC1Cc2cc(C(C)C)cnc2CN1                              exchange of groups with methane                      3.0                           0.6
ClCOCOc1ccccc1 + O[N+](=O)[O-] = O=[N+]([O-])c1ccccc1OCOCCl + O                                    nitration of the aromatic ring with nitric acid      -24.3                         -22.9
ClCOCOc1ccccc1 + ClCl = ClCOCOc1ccc(Cl)cc1 + Cl                                                    chlorination of the aromatic ring                    -28.9                         -28.2
ClCOCOc1ccccc1 + ClCl = ClCOCOc1ccccc1Cl + Cl                                                      chlorination of the aromatic ring                    -27.5                         -26.8
ClCOCOc1ccccc1 + O[N+](=O)[O-] = O=[N+]([O-])c1ccc(OCOCCl)cc1 + O                                  nitration of the aromatic ring with nitric acid      -30.9                         -29.3
CC(=O)Oc1cc(N(C)C)ccn1 + ClCl = CC(=O)Oc1cc(N(C)CCl)ccn1 + Cl                                      chlorination of a saturated carbon                   -31.9                         -30.9
CC(=O)Oc1cc(N(C)C)ccn1 + C = CC + CN(C)c1ccnc(OC=O)c1                                              exchange of groups with methane                      8.8                           8.2
CC(=O)Oc1cc(N(C)C)ccn1 + ClCl = CC(=O)Oc1nccc(N(C)C)c1Cl + Cl                                      chlorination of the aromatic ring                    -24.3                         -22.9
CC(=O)Oc1cc(N(C)C)ccn1 + O[N+](=O)[O-] = CC(=O)Oc1cc(N(C)C)c([N+](=O)[O-])cn1 + O                  nitration of the aromatic ring with nitric acid      -23.6                         -21.3
COC(=O)CNCSC + C = CNCSC + COC(C)=O                                                                exchange of groups with methane                      4.9                           1.0
COC(=O)CNCSC + O = CO + CSCNCC(=O)O                                                                hydrolysis of the C(=O)-O bond                       5.3                           3.9
COC(=O)CNCSC + C = CCNCSC + COC=O                                                                  exchange of groups with methane                      10.1                          7.0
COC(=O)CNCSC + OO = COC(=O)CNCS(C)=O + O                                                           oxidation of the sulfur atom with hydrogen peroxide  -50.9                         -49.4
CSC(N)C(=O)OCC(N)=O + O = CSC(N)C(=O)OCC(=O)O + N                                                  hydrolysis of the C(=O)-N bond                       4.3                           4.3
CSC(N)C(=O)OCC(N)=O + OO = CS(=O)C(N)C(=O)OCC(N)=O + O                                             oxidation of the sulfur atom with hydrogen peroxide  -52.4                         -50.8
CSC(N)C(=O)OCC(N)=O + C = CCOC(=O)C(N)SC + NC=O                                                    exchange of groups with methane                      8.4                           5.4
CSC(N)C(=O)OCC(N)=O + O = CSC(N)C(=O)O + NC(=O)CO                                                  hydrolysis of the C(=O)-O bond                       4.4                           1.8
CSCC(=S)OCc1ccc(F)cc1 + ClCl = CSCC(=S)OCc1ccc(F)c(Cl)c1 + Cl                                      chlorination of the aromatic ring                    -27.3                         -26.0
CSCC(=S)OCc1ccc(F)cc1 + ClCl = CSCC(=S)OCc1ccc(F)cc1Cl + Cl                                        chlorination of the aromatic ring                    -28.3                         -27.5
CSCC(=S)OCc1ccc(F)cc1 + C = CC(=S)OCc1ccc(F)cc1 + CSC                                              exchange of groups with methane                      3.0                           0.4
CSCC(=S)OCc1ccc(F)cc1 + O[N+](=O)[O-] = CSCC(=S)OCc1ccc(F)c([N+](=O)[O-])c1 + O                    nitration of the aromatic ring with nitric acid      -22.8                         -21.1